Deprotonation enthalpies of CCc1cocc1S(C)(=O)=O, computed (gas phase, 298.15 K, machine-learned potential, ±0.02 eV):

ion formed: atom, deprotonation enthalpy (eV)
[CH2-]S(=O)(=O)c1cocc1CC: C, 15.714